Computed geometry and vibrations of NCC[C@@H](N)CC1CC1, C7H16N2 (gas phase, Å, at the energy minimum)

Harmonic vibrations (cm^-1): 53, 72, 101, 143, 181, 238, 244, 303, 332, 382, 407, 435, 469, 534, 781, 785, 829, 845, 869, 878, 905, 923, 960, 974, 995, 1045, 1054, 1076, 1082, 1115, 1130, 1140, 1162, 1187, 1204, 1216, 1227, 1256, 1310, 1327, 1350, 1360, 1393, 1427, 1430, 1439, 1472, 1479, 1486, 1517, 1519, 1649, 1655, 2960, 3000, 3005, 3023, 3046, 3063, 3093, 3139, 3142, 3146, 3225, 3238, 3477, 3495, 3566, 3587
Zero-point energy: 607 kJ/mol
Entropy at 298.15 K (vibrations below 60 cm^-1 counted as 60): 419.1 J/(mol K)
Rotational constants (GHz): 3.325, 0.776, 0.667

25
C7H16N2
H 3.2305 -1.0279 -2.5422
H -3.8481 0.3013 2.0393
H 0.8584 -0.3470 -2.2840
N -2.8473 0.3834 1.9221
H 1.9666 -1.8656 0.1626
C -0.3763 0.8212 -0.0486
H -0.3121 2.8361 0.3077
H -2.6422 1.3424 1.6710
C 1.4534 -0.3603 -1.3786
C 1.8909 -1.7175 -0.9050
C 1.1143 0.7223 -0.3875
H 1.5715 -2.5852 -1.4621
H 1.4337 1.6894 -0.7888
H -0.4064 -0.5078 1.6407
H -2.8707 -0.2746 -0.1236
C -2.3947 -0.4917 0.8426
H -2.6704 -1.5132 1.1082
H 3.6177 -0.3208 -0.9102
C -0.8849 -0.4294 0.6588
H 1.6827 0.5636 0.5357
H -0.2565 1.9351 1.6576
H -0.9260 0.9198 -0.9913
H -0.5682 -1.2953 0.0767
C 2.8828 -0.7885 -1.5491
N -0.6986 2.0103 0.7480